Deprotonation enthalpies, calculated (isolated molecules, 298.15 K, from a machine-learned potential, ±0.02 eV)

Oc1c[nH]c(Br)n1:

ion formed          atom  deprotonation enthalpy (eV)
Oc1c[n-]c(Br)n1     N     14.628
[O-]c1c[nH]c(Br)n1  O     15.207

CC(C)C1CCN(CO)CC1:

ion formed            atom  deprotonation enthalpy (eV)
CC(C)C1CCN(C[O-])CC1  O     16.079

ONc1nc(Cl)c(F)nc1C#COC(F)(F)F:

ion formed                        atom  deprotonation enthalpy (eV)
O[N-]c1nc(Cl)c(F)nc1C#COC(F)(F)F  N     14.204
[O-]Nc1nc(Cl)c(F)nc1C#COC(F)(F)F  O     14.754

C=Cc1cc(CC)ccc1O:

ion formed           atom  deprotonation enthalpy (eV)
C=Cc1cc(CC)ccc1[O-]  O     14.933

CC(=O)Nc1cc(=O)c2ccccc2o1:

ion formed                      atom  deprotonation enthalpy (eV)
CC(=O)[N-]c1cc(=O)c2ccccc2o1    N     14.332
[CH2-]C(=O)Nc1cc(=O)c2ccccc2o1  C     15.383